# Calculated effects of one substituent (gas phase, 298.15 K, ±0.019 eV)

## Bond dissociation enthalpy

substituent: molecule; product; bond dissociation enthalpy (eV)
2-furyl: O=CCc1ccco1; [CH]=O + [CH2]c1ccco1; 2.916
4-cyanophenyl: N#Cc1ccc(CC=O)cc1; [CH2]c1ccc(C#N)cc1 + [CH]=O; 3.012
propynyl: CC#CCC=O; [CH2]C#CC + [CH]=O; 3.079
dimethylamino: CN(C)CC=O; [CH2]N(C)C + [CH]=O; 3.225
acetyl: CC(=O)CC=O; [CH2]C(C)=O + [CH]=O; 3.295
mercapto: O=CCS; [CH]=O + [CH2]S; 3.325
amino: NCC=O; [CH2]N + [CH]=O; 3.334
acetamido: CC(=O)NCC=O; [CH2]NC(C)=O + [CH]=O; 3.381
methoxy: COCC=O; [CH2]OC + [CH]=O; 3.394
chloro: O=CCCl; [CH]=O + [CH2]Cl; 3.439
trifluoromethoxy: O=CCOC(F)(F)F; [CH]=O + [CH2]OC(F)(F)F; 3.498
acetoxy: CC(=O)OCC=O; [CH2]OC(C)=O + [CH]=O; 3.511
hydroxy: O=CCO; [CH]=O + [CH2]O; 3.538
tert-butyl: CC(C)(C)CC=O; [CH2]C(C)(C)C + [CH]=O; 3.613
ethyl: CCCC=O; [CH2]CC + [CH]=O; 3.630
isopropyl: CC(C)CC=O; [CH2]C(C)C + [CH]=O; 3.635
trimethylsilyl: C[Si](C)(C)CC=O; [CH2][Si](C)(C)C + [CH]=O; 3.652
H: acetaldehyde, CC=O; [CH3] + [CH]=O; 3.659
carboxymethyl: O=CCCC(=O)O; [CH]=O + [CH2]CC(=O)O; 3.665
2-hydroxyethyl: O=CCCCO; [CH]=O + [CH2]CCO; 3.668

## Loss of hydrogen from the alcohol

substituent: molecule; product; reaction enthalpy (eV)
methoxy: COC(O)CC#N; COC(=O)CC#N + [H][H]; 0.234
mercapto: N#CCC(O)S; N#CCC(=O)S + [H][H]; 0.562
benzyl: N#CCC(O)Cc1ccccc1; N#CCC(=O)Cc1ccccc1 + [H][H]; 0.762
allyl: C=CCC(O)CC#N; C=CCC(=O)CC#N + [H][H]; 0.789
2-oxopropyl: CC(=O)CC(O)CC#N; CC(=O)CC(=O)CC#N + [H][H]; 0.846
propargyl: C#CCC(O)CC#N; C#CCC(=O)CC#N + [H][H]; 0.847
cyanomethyl: N#CCC(O)CC#N; N#CCC(=O)CC#N + [H][H]; 0.893
H: N#CCCO; N#CCC=O + [H][H]; 0.908